Conformers (calculated, gas phase, atoms numbered as in the SMILES, hydrogens last, ±0.1 kcal/mol)

O=C(Cc1c(F)ccn1CCCO)c1nnno1:

conformer,shape,relative energy (kcal/mol)
1,O1-C2-C3-C4 -99°; C2-C3-C4-C5 -105°; C8-N9-C10-C11 -69°; N9-C10-C11-C12 -60°; C10-C11-C12-O13 -60°,0.00
2,O1-C2-C3-C4 -111°; C2-C3-C4-C5 -115°; C8-N9-C10-C11 83°; N9-C10-C11-C12 -59°; C10-C11-C12-O13 -56°,0.48
3,O1-C2-C3-C4 -4°; C2-C3-C4-C5 -86°; C8-N9-C10-C11 101°; N9-C10-C11-C12 -53°; C10-C11-C12-O13 -60°,0.57
4,O1-C2-C3-C4 -110°; C2-C3-C4-C5 -109°; C8-N9-C10-C11 62°; N9-C10-C11-C12 77°; C10-C11-C12-O13 -63°,0.69
5,O1-C2-C3-C4 -111°; C2-C3-C4-C5 -105°; C8-N9-C10-C11 -93°; N9-C10-C11-C12 57°; C10-C11-C12-O13 58°,1.31

COC(=O)CC(=O)/C=C/CO:

conformer,shape,relative energy (kcal/mol)
1,C1-O2-C3-O4 0°; O2-C3-C5-C6 -62°; C3-C5-C6-O7 116°; C5-C6-C8-C9 -4°; C8-C9-C10-O11 -3°,0.00
2,C1-O2-C3-O4 1°; O2-C3-C5-C6 180°; C3-C5-C6-O7 -108°; C5-C6-C8-C9 4°; C8-C9-C10-O11 123°,0.80

COC(=O)CC(=O)/C=C\CO:

conformer,shape,relative energy (kcal/mol)
1,C1-O2-C3-O4 0°; O2-C3-C5-C6 76°; C3-C5-C6-O7 -130°; C5-C6-C8-C9 -161°; C8-C9-C10-O11 -72°; hydrogen bond O11-H···O7 1.99 Å,0.00
2,C1-O2-C3-O4 -1°; O2-C3-C5-C6 -85°; C3-C5-C6-O7 131°; C5-C6-C8-C9 164°; C8-C9-C10-O11 70°; hydrogen bond O11-H···O7 1.98 Å,0.00
3,C1-O2-C3-O4 0°; O2-C3-C5-C6 170°; C3-C5-C6-O7 -113°; C5-C6-C8-C9 156°; C8-C9-C10-O11 73°; hydrogen bond O11-H···O7 2.01 Å,0.26
4,C1-O2-C3-O4 0°; O2-C3-C5-C6 -179°; C3-C5-C6-O7 -118°; C5-C6-C8-C9 -168°; C8-C9-C10-O11 -68°; hydrogen bond O11-H···O7 1.97 Å,0.34
5,C1-O2-C3-O4 0°; O2-C3-C5-C6 168°; C3-C5-C6-O7 -114°; C5-C6-C8-C9 174°; C8-C9-C10-O11 -176°,1.16

CO/C(CC1CC1)=N\CS(C)(=O)=O:

conformer,shape,relative energy (kcal/mol)
1,C1-O2-C3-C4 -5°; O2-C3-C4-C5 -82°; C3-C4-C5-C6 16°; C3-N8-C9-S10 99°; N8-C9-S10-C11 62°,0.00
2,C1-O2-C3-C4 -40°; O2-C3-C4-C5 -64°; C3-C4-C5-C6 -149°; C3-N8-C9-S10 -89°; N8-C9-S10-C11 -61°,0.12
3,C1-O2-C3-C4 -23°; O2-C3-C4-C5 180°; C3-C4-C5-C6 -155°; C3-N8-C9-S10 -91°; N8-C9-S10-C11 -60°,0.12
4,C1-O2-C3-C4 -44°; O2-C3-C4-C5 -71°; C3-C4-C5-C6 99°; C3-N8-C9-S10 -89°; N8-C9-S10-C11 -62°,1.31
5,C1-O2-C3-C4 -14°; O2-C3-C4-C5 -78°; C3-C4-C5-C6 -70°; C3-N8-C9-S10 153°; N8-C9-S10-C11 57°,1.46